# Heats of reaction (computed, isolated molecules, 298.15 K, ±3 kJ/mol)

reaction: heat of reaction (kJ/mol)
C=CC(S)OC(=O)Cc1ccncc1 + O -> CC(O)C(S)OC(=O)Cc1ccncc1: -54.1